## Calculated bond dissociation enthalpies of Cc1cc(C(C)C)no1 (isolated molecules, 298.15 K, ±2 kJ/mol)

| bond | radicals formed | bond dissociation enthalpy (kJ/mol) |
| --- | --- | --- |
| C-C | C[CH]c1cc(C)on1 + methyl radical ([CH3]) | 332.1 |
| C-H | C[C](C)c1cc(C)on1 + hydrogen atom ([H]) | 367.4 |
| C-H | [CH2]c1cc(C(C)C)no1 + hydrogen atom ([H]) | 376.8 |
| C-H | [CH2]C(C)c1cc(C)on1 + hydrogen atom ([H]) | 427.1 |
| C-C | Cc1c[c]no1 + isopropyl radical (C[CH]C) | 448.3 |
| C-C | methyl radical ([CH3]) + CC(C)c1c[c]on1 | 468.2 |
| C-H | Cc1[c]c(C(C)C)no1 + hydrogen atom ([H]) | 504.8 |